Conformers of COc1cc(S(C)(=O)=O)[nH]n1 (calculated, gas phase, atoms numbered as in the SMILES, hydrogens last, machine-learned potential, ±0.4 kJ/mol)

| conformer | shape | relative energy (kJ/mol) |
| --- | --- | --- |
| 1 | C1-O2-C3-C4 178°; C4-C5-S6-C7 77° | 0.0 |
| 2 | C1-O2-C3-C4 1°; C4-C5-S6-C7 78° | 10.2 |